Calculated conformers (gas phase, atoms numbered as in the SMILES, hydrogens last, ±0.1 kcal/mol):

**O=C(Cc1ccc2nnsc2c1)c1cccc2ccccc12**

conformer: shape | energy above the lowest (kcal/mol)
1: O1-C2-C3-C4 103°; C2-C3-C4-C5 -80°; O1-C2-C13-C14 136° | 0.00
2: O1-C2-C3-C4 -103°; C2-C3-C4-C5 -95°; O1-C2-C13-C14 -134° | 0.13
3: O1-C2-C3-C4 -102°; C2-C3-C4-C5 -91°; O1-C2-C13-C14 -133° | 0.15
4: O1-C2-C3-C4 -105°; C2-C3-C4-C5 -106°; O1-C2-C13-C14 -139° | 0.17
5: O1-C2-C3-C4 -99°; C2-C3-C4-C5 -88°; O1-C2-C13-C14 -135° | 0.17

**COC(=O)CC[C@H](Br)c1ccc(OC)cc1**

1: C1-O2-C3-O4 0°; O2-C3-C5-C6 176°; C3-C5-C6-C7 -65°; C5-C6-C7-Br8 -61°; C6-C7-C9-C10 57° | 0.00
2: C1-O2-C3-O4 2°; O2-C3-C5-C6 130°; C3-C5-C6-C7 -83°; C5-C6-C7-Br8 -176°; C6-C7-C9-C10 -124° | 0.53
3: C1-O2-C3-O4 0°; O2-C3-C5-C6 60°; C3-C5-C6-C7 60°; C5-C6-C7-Br8 -174°; C6-C7-C9-C10 63° | 1.01
4: C1-O2-C3-O4 -1°; O2-C3-C5-C6 171°; C3-C5-C6-C7 -178°; C5-C6-C7-Br8 -64°; C6-C7-C9-C10 53° | 1.12
5: C1-O2-C3-O4 0°; O2-C3-C5-C6 -175°; C3-C5-C6-C7 180°; C5-C6-C7-Br8 -175°; C6-C7-C9-C10 -127° | 1.28

**c1ccc(NCc2nnns2)cc1**

1: C3-C4-N5-C6 -19°; C4-N5-C6-C7 85°; N5-C6-C7-N8 -160° | 0.00
2: C3-C4-N5-C6 151°; C4-N5-C6-C7 -66°; N5-C6-C7-N8 -118° | 0.58
3: C3-C4-N5-C6 -19°; C4-N5-C6-C7 -168°; N5-C6-C7-N8 20° | 1.57
4: C3-C4-N5-C6 -28°; C4-N5-C6-C7 -62°; N5-C6-C7-N8 -43° | 1.68

**C[C@H]1CCCc2ncccc21**

1: differs in other angles | 0.00
2: differs in other angles | 2.06